**Calculated conformers (isolated molecules, atoms numbered as in the SMILES, hydrogens last, from a machine-learned potential, ±0.1 kcal/mol)**

N#Cc1ccc(C(=O)C(=O)CC(=O)O)cc1

conformer  shape                                                                                               relative energy (kcal/mol)
1          C5-C6-C7-O8 10°; C6-C7-C9-O10 39°; C7-C9-C11-C12 64°; C9-C11-C12-O13 1°; C11-C12-O14-H21 -179°      0.00
2          C5-C6-C7-O8 -167°; C6-C7-C9-O10 32°; C7-C9-C11-C12 58°; C9-C11-C12-O13 -164°; C11-C12-O14-H21 179°  1.55
3          C5-C6-C7-O8 -167°; C6-C7-C9-O10 27°; C7-C9-C11-C12 179°; C9-C11-C12-O13 100°; C11-C12-O14-H21 177°  2.34

CN[C@@]12NC[C@@H](OC[C@@H]3CCNC3)[C@H]1CCO2

conformer  shape                                                                                                     relative energy (kcal/mol)
1          C1-N2-C3-N4 59°; C5-C6-O7-C8 -167°; C6-O7-C8-C9 -172°; O7-C8-C9-C10 57°; hydrogen bond N2-H···O7 2.14 Å   0.00
2          C1-N2-C3-N4 59°; C5-C6-O7-C8 -168°; C6-O7-C8-C9 -175°; O7-C8-C9-C10 176°; hydrogen bond N2-H···O7 2.15 Å  0.06
3          C1-N2-C3-N4 57°; C5-C6-O7-C8 -80°; C6-O7-C8-C9 -175°; O7-C8-C9-C10 -179°; hydrogen bond N2-H···O7 2.12 Å  0.71
4          C1-N2-C3-N4 63°; C5-C6-O7-C8 -164°; C6-O7-C8-C9 -174°; O7-C8-C9-C10 -59°; hydrogen bond N2-H···O7 2.14 Å  0.85
5          C1-N2-C3-N4 57°; C5-C6-O7-C8 -80°; C6-O7-C8-C9 178°; O7-C8-C9-C10 176°; hydrogen bond N2-H···O7 2.13 Å    1.29

CN[C@@]12NC[C@@H](OC[C@H]3CCNC3)[C@H]1CCO2

conformer  shape                                                                                                      relative energy (kcal/mol)
1          C1-N2-C3-N4 62°; C5-C6-O7-C8 -79°; C6-O7-C8-C9 172°; O7-C8-C9-C10 -63°; hydrogen bond N2-H···O7 2.11 Å     0.00
2          C1-N2-C3-N4 57°; C5-C6-O7-C8 -166°; C6-O7-C8-C9 179°; O7-C8-C9-C10 178°; hydrogen bond N2-H···O7 2.15 Å    0.12
3          C1-N2-C3-N4 58°; C5-C6-O7-C8 -165°; C6-O7-C8-C9 -173°; O7-C8-C9-C10 -51°; hydrogen bond N2-H···O7 2.14 Å   0.48
4          C1-N2-C3-N4 57°; C5-C6-O7-C8 -78°; C6-O7-C8-C9 174°; O7-C8-C9-C10 -177°; hydrogen bond N2-H···O7 2.11 Å    1.28
5          C1-N2-C3-N4 62°; C5-C6-O7-C8 -166°; C6-O7-C8-C9 -168°; O7-C8-C9-C10 -178°; hydrogen bond N2-H···O7 2.14 Å  1.31

NC[C@@H](CCCO)B(O)O

conformer  shape                                                                                                                        relative energy (kcal/mol)
1          H11-N1-C2-C3 70°; N1-C2-C3-C4 -65°; C2-C3-C4-C5 -58°; C3-C4-C5-C6 -174°; C4-C5-C6-O7 -177°; hydrogen bond O10-H···N1 1.90 Å  0.00
2          H11-N1-C2-C3 -63°; N1-C2-C3-C4 58°; C2-C3-C4-C5 60°; C3-C4-C5-C6 141°; C4-C5-C6-O7 -65°; hydrogen bond O9-H···O7 1.94 Å      5.43
3          H11-N1-C2-C3 177°; N1-C2-C3-C4 -176°; C2-C3-C4-C5 179°; C3-C4-C5-C6 59°; C4-C5-C6-O7 56°                                     6.93
4          H11-N1-C2-C3 -53°; N1-C2-C3-C4 180°; C2-C3-C4-C5 177°; C3-C4-C5-C6 60°; C4-C5-C6-O7 174°                                     8.17

CC(=O)N[C@H]1CC[C@H](c2ccc(C#N)cc2)CC1

conformer  shape                                                                                             relative energy (kcal/mol)
1          C1-C2-N4-C5 -178°; C2-N4-C5-C6 78°; C7-C8-C9-C10 119°; N4 on C5 equatorial; C9 on C8 equatorial   0.00
2          C1-C2-N4-C5 -180°; C2-N4-C5-C6 156°; C7-C8-C9-C10 114°; N4 on C5 equatorial; C9 on C8 equatorial  0.02
3          C1-C2-N4-C5 13°; C2-N4-C5-C6 85°; C7-C8-C9-C10 119°; N4 on C5 equatorial; C9 on C8 equatorial     2.88
4          C1-C2-N4-C5 -179°; C2-N4-C5-C6 76°; C7-C8-C9-C10 128°                                             6.84